Reaction thermochemistry, calculated (gas phase, 298.15 K, from a machine-learned potential, ±3 kJ/mol):

| reaction | reaction enthalpy (kJ/mol) |
| --- | --- |
| c1csc(C2CCCCC2)c1 + ClCl → ClC1CCC(c2cccs2)CC1 + Cl | -134.9 |
| c1csc(C2CCCCC2)c1 + O[N+](=O)[O-] → O=[N+]([O-])c1csc(C2CCCCC2)c1 + O | -124.8 |
| c1csc(C2CCCCC2)c1 + O[N+](=O)[O-] → O=[N+]([O-])c1ccc(C2CCCCC2)s1 + O | -105.1 |
| c1csc(C2CCCCC2)c1 + ClCl → Clc1ccsc1C1CCCCC1 + Cl | -119.8 |